Bond dissociation enthalpies (calculated, isolated molecules, 298.15 K, ±1.8 kJ/mol)

CC#CC=NO

bond: radicals formed; bond dissociation enthalpy (kJ/mol)
C-C: [CH3] (methyl radical) + [C]#CC=NO; 532
C-C: [C]#CC + [CH]=NO; 549
N-O: CC#CC=[N] + [OH] (hydroxyl radical); 268
C-H: [CH2]C#CC=NO + [H] (hydrogen atom); 369
C-H: CC#C[C]=NO + [H] (hydrogen atom); 419
O-H: CC#CC=N[O] + [H] (hydrogen atom); 352

CCCC(=N)N

C-C: [CH3] (methyl radical) + [CH2]CC(=N)N; 375
C-C: [CH2]C (ethyl radical) + [CH2]C(=N)N; 344
C-C: [CH2]CC + N=[C]N; 375
C-N: CCC[C]=N + [NH2] (amino radical); 403
C-H: [CH2]CCC(=N)N + [H] (hydrogen atom); 425
C-H: C[CH]CC(=N)N + [H] (hydrogen atom); 414
C-H: CC[CH]C(=N)N + [H] (hydrogen atom); 386
N-H: CCCC(=[N])N + [H] (hydrogen atom); 401
N-H: CCCC([NH])=N + [H] (hydrogen atom); 422

O=C1OC(Br)CC1O

C-Br: O=C1O[CH]CC1O + [Br] (bromine atom); 286
C-O: O=C1[CH]CC(Br)O1 + [OH] (hydroxyl radical); 374
C-H: O=C1O[C](Br)CC1O + [H] (hydrogen atom); 412
C-H: O=C1OC(Br)[CH]C1O + [H] (hydrogen atom); 418
C-H: O=C1OC(Br)C[C]1O + [H] (hydrogen atom); 356
O-H: [O]C1CC(Br)OC1=O + [H] (hydrogen atom); 458

CS(=O)CP(=O)(O)O

C-S: [CH3] (methyl radical) + O=[S]CP(=O)(O)O; 247
C-S: C[S]=O + [CH2]P(=O)(O)O; 248
C-P: [CH2]S(C)=O + O=[P](O)O; 406
O-P: CS(=O)C[P](=O)O + [OH] (hydroxyl radical); 509
C-H: [CH2]S(=O)CP(=O)(O)O + [H] (hydrogen atom); 432
C-H: CS(=O)[CH]P(=O)(O)O + [H] (hydrogen atom); 421
O-H: CS(=O)CP([O])(=O)O + [H] (hydrogen atom); 483

CON(Cl)C(=O)O

C-O: [CH3] (methyl radical) + [O]N(Cl)C(=O)O; 225
N-O: C[O] (methoxy radical) + O=C(O)[N]Cl; 203
Cl-N: CO[N]C(=O)O + [Cl] (chlorine atom); 176
C-N: CO[N]Cl + O=[C]O; 264
C-O: CON(Cl)[C]=O + [OH] (hydroxyl radical); 443
C-H: [CH2]ON(Cl)C(=O)O + [H] (hydrogen atom); 420
O-H: CON(Cl)C([O])=O + [H] (hydrogen atom); 457

C=CCC(C)(C)S

C-C: [CH]=C (vinyl radical) + [CH2]C(C)(C)S; 416
C-C: [CH2]C=C (allyl radical) + C[C](C)S; 287
C-C: C=CC[C](C)S + [CH3] (methyl radical); 347
C-S: C=CC[C](C)C + [SH] (sulfanyl radical); 307
C-H: [CH]=CCC(C)(C)S + [H] (hydrogen atom); 465
C-H: C=[C]CC(C)(C)S + [H] (hydrogen atom); 449
C-H: C=C[CH]C(C)(C)S + [H] (hydrogen atom); 357
C-H: [CH2]C(C)(S)CC=C + [H] (hydrogen atom); 423
S-H: C=CCC(C)(C)[S] + [H] (hydrogen atom); 368

COCSCBr

C-O: [CH3] (methyl radical) + [O]CSCBr; 352
C-O: C[O] (methoxy radical) + [CH2]SCBr; 338
C-S: [CH2]OC + [S]CBr; 309
C-S: COC[S] + [CH2]Br; 308
C-Br: [CH2]SCOC + [Br] (bromine atom); 266
C-H: [CH2]OCSCBr + [H] (hydrogen atom); 407
C-H: CO[CH]SCBr + [H] (hydrogen atom); 393
C-H: COCS[CH]Br + [H] (hydrogen atom); 399

[N-]=[N+]=CCc1ccco1

C-C: [CH]=[N+]=[N-] + [CH2]c1ccco1; 292
C-C: [CH2]C=[N+]=[N-] + [c]1ccco1; 389
C-H: [N-]=[N+]=[C]Cc1ccco1 + [H] (hydrogen atom); 400
C-H: [N-]=[N+]=C[CH]c1ccco1 + [H] (hydrogen atom); 305
C-H: [N-]=[N+]=CCc1[c]cco1 + [H] (hydrogen atom); 502
C-H: [N-]=[N+]=CCc1c[c]co1 + [H] (hydrogen atom); 501
C-H: [N-]=[N+]=CCc1cc[c]o1 + [H] (hydrogen atom); 502